## Calculated bonds broken and formed (isolated molecules, 298.15 K, bond dissociation enthalpies in kcal/mol, ±0.6 kcal/mol)

NCCOC(=O)c1cccc(CO)c1 + Cl → OCCl + NCCOC(=O)c1ccccc1; broken C-C in NCCOC(=O)c1cccc(CO)c1 99.4, Cl-H in Cl 103.0; formed C-Cl in OCCl 83.2, C-H in NCCOC(=O)c1ccccc1 112.9; ΔH 202.4 - 196.1 = 6.3 kcal/mol

NCCOC(=O)c1cccc(N)c1 + ClCl → NCl + Nc1cccc(C(=O)OCCCl)c1; broken N-C in NCCOC(=O)c1cccc(N)c1 87.2, Cl-Cl in ClCl 57.8; formed N-Cl in NCl 61.3, C-Cl in Nc1cccc(C(=O)OCCCl)c1 84.8; ΔH 145.0 - 146.1 = -1.1 kcal/mol